Calculated deprotonation enthalpies (gas phase, 298.15 K, from a machine-learned potential, ±0.5 kcal/mol)

O=C(O)C=CC(=O)O:

{"ion_formed": "O=C([O-])C=CC(=O)O", "atom": "O", "deprotonation_enthalpy_kcal_per_mol": 318.8}

O=C(O)C=CF:

{"ion_formed": "O=C([O-])C=CF", "atom": "O", "deprotonation_enthalpy_kcal_per_mol": 339.4}

O=C(O)C=COc1ccccc1:

{"ion_formed": "O=C([O-])C=COc1ccccc1", "atom": "O", "deprotonation_enthalpy_kcal_per_mol": 341.7}

O=C(O)C=Cc1ccco1:

{"ion_formed": "O=C([O-])C=Cc1ccco1", "atom": "O", "deprotonation_enthalpy_kcal_per_mol": 342.5}